Conformers of CS(=O)(=O)CNC(=O)[C@@H](N)C1CC1 (computed, gas phase, atoms numbered as in the SMILES, hydrogens last, from a machine-learned potential, ±0.4 kJ/mol)

conformer: shape | ΔE (kJ/mol)
1: C1-S2-C5-N6 -74°; S2-C5-N6-C7 93°; C5-N6-C7-O8 2°; N6-C7-C9-N10 -19°; C7-C9-N10-H21 153° | 0.0
2: C1-S2-C5-N6 -68°; S2-C5-N6-C7 95°; C5-N6-C7-O8 5°; N6-C7-C9-N10 9°; C7-C9-N10-H21 86° | 1.8
3: C1-S2-C5-N6 -69°; S2-C5-N6-C7 94°; C5-N6-C7-O8 5°; N6-C7-C9-N10 12°; C7-C9-N10-H21 -155° | 1.8
4: C1-S2-C5-N6 -70°; S2-C5-N6-C7 96°; C5-N6-C7-O8 1°; N6-C7-C9-N10 21°; C7-C9-N10-H21 -164° | 2.7
5: C1-S2-C5-N6 74°; S2-C5-N6-C7 -93°; C5-N6-C7-O8 -4°; N6-C7-C9-N10 145°; C7-C9-N10-H21 -59° | 7.4